Isomers, computed (isolated molecules, 298.15 K, machine-learned potential, ±0.9 kJ/mol)

C7H11FOS

isomer: enthalpy above the lowest of these (kJ/mol)
- C=C[C@@H](CF)S/C=C\OC: 9
- C=C[C@@H](CF)S/C=C/OC: 0

C7H10O3S

- C[S@@](=O)/C=C\[C@@H]1C[C@@H]1C(=O)O: 14
- C[S@@](=O)/C=C\[C@@H]1C[C@H]1C(=O)O: 13
- C[S@@](=O)/C=C/[C@@H]1C[C@@H]1C(=O)O: 11
- C[S@@](=O)/C=C/[C@@H]1C[C@H]1C(=O)O: 0

C5H9NO2

- N#CCC[C@@H](O)CO: 29
- NC(=O)[C@@H]1CC[C@@H]1O: 6
- C=C[C@@H](O)NC(C)=O: 0